Geometry and vibrations (calculated, gas phase, Å, at the energy minimum)

C=CC[C@@](O)(OC)c1ccco1, C9H12O3:

24
C9H12O3
C -2.96 1.37 1.65
C -1.81 1.71 1.06
C -0.56 0.89 1.18
C -0.28 0.13 -0.13
O -1.34 -0.73 -0.45
O -0.10 1.13 -1.10
C 0.23 0.63 -2.39
C 0.92 -0.75 0.00
C 1.10 -2.09 -0.07
C 2.50 -2.31 0.14
C 3.05 -1.09 0.32
O 2.10 -0.12 0.24
H -3.85 1.97 1.52
H -3.04 0.49 2.28
H -1.77 2.59 0.44
H 0.30 1.52 1.38
H -0.66 0.16 1.98
H -2.16 -0.24 -0.29
H 0.24 1.49 -3.06
H -0.51 -0.10 -2.73
H 1.22 0.16 -2.39
H 0.33 -2.81 -0.24
H 3.02 -3.25 0.16
H 4.05 -0.75 0.51

Frequencies (harmonic, cm-1): 55, 71, 86, 94, 123, 157, 209, 233, 293, 326, 378, 389, 428, 442, 502, 557, 611, 641, 703, 752, 775, 835, 884, 888, 899, 910, 948, 958, 993, 1020, 1032, 1043, 1099, 1108, 1168, 1171, 1186, 1200, 1231, 1239, 1269, 1286, 1307, 1327, 1409, 1427, 1456, 1474, 1484, 1501, 1519, 1550, 1645, 1686, 3030, 3064, 3104, 3121, 3140, 3151, 3179, 3234, 3261, 3283, 3292, 3766
Zero-point energy: 123.8 kcal/mol
Entropy at 298.15 K (vibrations below 60 cm^-1 counted as 60): 454.1 J/(mol K)
Rotational constants (GHz): 1.698, 0.636, 0.581

O=C(/C=C/[C@@H](O)OC(F)(F)F)[N+](=O)[O-], C5H4F3NO5:

18
C5H4F3NO5
O 2.97 -1.38 0.47
C 2.42 -1.08 -0.53
C 1.16 -0.36 -0.73
C 0.46 -0.02 0.35
C -0.83 0.73 0.29
O -1.23 0.86 -1.02
O -1.77 -0.06 1.05
C -2.73 0.65 1.66
F -2.25 1.43 2.64
F -3.37 1.48 0.81
F -3.61 -0.18 2.18
N 3.12 -1.51 -1.86
O 2.54 -1.21 -2.90
O 4.17 -2.09 -1.76
H 0.84 -0.12 -1.73
H 0.81 -0.29 1.34
H -0.72 1.69 0.79
H -1.98 1.46 -1.06

Frequencies (harmonic, cm-1): 12, 23, 39, 61, 94, 122, 131, 183, 255, 268, 349, 361, 391, 413, 448, 484, 522, 536, 616, 625, 667, 694, 754, 809, 859, 882, 915, 992, 1018, 1041, 1079, 1172, 1195, 1233, 1273, 1309, 1318, 1337, 1357, 1408, 1476, 1629, 1703, 1860, 3045, 3196, 3266, 3840
Zero-point energy: 67.6 kcal/mol
Entropy at 298.15 K (vibrations below 60 cm^-1 counted as 60): 490.7 J/(mol K)
Rotational constants (GHz): 1.972, 0.239, 0.224

O=C(/C=C\[C@@H](O)OC(F)(F)F)[N+](=O)[O-], C5H4F3NO5:

18
C5H4F3NO5
O -1.10 0.96 -1.54
C -1.56 1.31 -0.50
C -1.09 1.06 0.87
C -0.00 0.33 1.12
C 0.89 -0.32 0.10
O 1.84 0.61 -0.28
O 1.48 -1.43 0.79
C 1.84 -2.46 0.00
F 2.62 -2.07 -1.02
F 0.79 -3.07 -0.55
F 2.50 -3.34 0.73
N -2.86 2.17 -0.56
O -3.37 2.28 -1.65
O -3.24 2.68 0.48
H -1.66 1.50 1.67
H 0.31 0.18 2.15
H 0.33 -0.70 -0.75
H 2.29 0.30 -1.06

Frequencies (harmonic, cm-1): 12, 19, 38, 56, 89, 98, 188, 204, 228, 330, 348, 361, 374, 423, 455, 476, 524, 534, 560, 629, 678, 694, 752, 802, 837, 859, 898, 1016, 1037, 1059, 1064, 1133, 1191, 1224, 1260, 1294, 1328, 1357, 1391, 1421, 1480, 1629, 1693, 1853, 3112, 3195, 3254, 3829
Zero-point energy: 67.6 kcal/mol
Entropy at 298.15 K (vibrations below 60 cm^-1 counted as 60): 488.4 J/(mol K)
Rotational constants (GHz): 1.784, 0.276, 0.270

CN[C@@H]1CC[C@@H]1CN[C@@H]1C[C@@H]2OC[C@@H]2CN1, C12H23N3O:

39
C12H23N3O
C 2.86 0.93 1.95
N 2.07 -0.07 1.24
C 2.85 -0.79 0.26
C 3.20 -0.13 -1.10
C 2.81 -1.46 -1.80
C 2.15 -1.96 -0.49
C 0.64 -1.93 -0.46
N 0.08 -0.65 -0.91
C -1.27 -0.41 -0.45
C -1.96 0.59 -1.35
C -3.33 1.01 -0.82
O -3.48 2.46 -0.82
C -3.27 2.49 0.62
C -3.50 0.98 0.71
C -2.54 0.12 1.51
N -1.22 0.15 0.90
H 3.60 0.42 2.57
H 2.22 1.51 2.60
H 3.40 1.62 1.28
H 1.31 0.39 0.75
H 3.75 -1.15 0.76
H 2.50 0.67 -1.33
H 4.22 0.22 -1.24
H 3.68 -2.05 -2.08
H 2.17 -1.37 -2.68
H 2.47 -2.95 -0.17
H 0.32 -2.09 0.57
H 0.24 -2.77 -1.04
H 0.11 -0.59 -1.91
H -1.85 -1.36 -0.44
H -1.33 1.48 -1.39
H -2.05 0.19 -2.36
H -4.14 0.55 -1.39
H -2.25 2.79 0.86
H -3.99 3.14 1.11
H -4.53 0.76 0.99
H -2.46 0.50 2.53
H -2.94 -0.90 1.57
H -0.55 -0.36 1.46

Frequencies (harmonic, cm-1): 36, 42, 57, 97, 100, 124, 143, 156, 191, 200, 231, 290, 309, 325, 351, 416, 422, 438, 476, 501, 537, 579, 668, 699, 720, 738, 757, 795, 816, 836, 881, 886, 913, 942, 950, 951, 972, 988, 996, 1000, 1024, 1033, 1044, 1072, 1074, 1093, 1117, 1127, 1141, 1152, 1165, 1174, 1180, 1182, 1196, 1204, 1214, 1232, 1248, 1264, 1266, 1268, 1278, 1290, 1309, 1315, 1331, 1337, 1344, 1362, 1374, 1379, 1390, 1395, 1414, 1424, 1456, 1475, 1484, 1486, 1491, 1500, 1502, 1503, 1509, 1522, 1526, 1527, 2841, 2942, 2970, 2976, 3039, 3042, 3042, 3054, 3061, 3065, 3065, 3069, 3070, 3071, 3091, 3101, 3107, 3112, 3118, 3127, 3493, 3512, 3543
Zero-point energy: 222.2 kcal/mol
Entropy at 298.15 K (vibrations below 60 cm^-1 counted as 60): 523.2 J/(mol K)
Rotational constants (GHz): 1.000, 0.278, 0.255

CN[C@@H]1CC[C@@H]1CN[C@@H]1C[C@@H]2OC[C@H]2CN1, C12H23N3O:

39
C12H23N3O
C -1.33 3.47 0.04
N -1.45 2.45 -0.99
C -0.43 2.56 -2.01
C -0.49 1.56 -3.18
C 1.05 1.49 -3.15
C 1.05 2.12 -1.74
C 1.26 1.15 -0.59
N 0.40 -0.04 -0.66
C 0.61 -0.95 0.44
C 0.13 -2.37 0.04
C 0.25 -3.12 1.33
O -0.28 -4.44 1.62
C -0.55 -3.96 2.98
C -0.60 -2.53 2.43
C -0.05 -1.18 2.84
N -0.04 -0.36 1.62
H -2.08 3.30 0.81
H -0.34 3.51 0.52
H -1.52 4.45 -0.41
H -1.37 1.53 -0.58
H -0.44 3.58 -2.38
H -0.97 1.90 -4.09
H -0.96 0.63 -2.86
H 1.51 0.50 -3.26
H 1.51 2.15 -3.89
H 1.76 2.94 -1.61
H 2.32 0.86 -0.57
H 1.04 1.64 0.36
H 0.58 -0.53 -1.53
H 1.68 -1.04 0.70
H -0.91 -2.34 -0.30
H 0.76 -2.76 -0.76
H 1.31 -3.12 1.64
H -1.45 -4.40 3.39
H 0.31 -4.16 3.63
H -1.61 -2.39 2.03
H 0.97 -1.27 3.22
H -0.65 -0.66 3.59
H -1.00 -0.14 1.35

Frequencies (harmonic, cm-1): 24, 37, 62, 109, 123, 152, 173, 177, 210, 223, 262, 276, 289, 315, 343, 368, 416, 436, 468, 514, 542, 553, 604, 686, 720, 754, 768, 791, 810, 825, 873, 881, 895, 932, 949, 960, 965, 978, 987, 1003, 1019, 1040, 1048, 1049, 1081, 1102, 1108, 1126, 1155, 1157, 1164, 1171, 1179, 1184, 1192, 1200, 1211, 1232, 1252, 1257, 1262, 1270, 1280, 1286, 1293, 1307, 1309, 1323, 1356, 1363, 1373, 1378, 1382, 1409, 1423, 1448, 1458, 1476, 1484, 1493, 1498, 1500, 1505, 1507, 1514, 1516, 1522, 1531, 2928, 2946, 2958, 2973, 3030, 3037, 3040, 3041, 3049, 3050, 3063, 3068, 3073, 3092, 3099, 3107, 3108, 3116, 3132, 3133, 3494, 3513, 3522
Zero-point energy: 222.2 kcal/mol
Entropy at 298.15 K (vibrations below 60 cm^-1 counted as 60): 516.9 J/(mol K)
Rotational constants (GHz): 1.124, 0.249, 0.225